Isomers (calculated, gas phase, 298.15 K)

C6H10N4O3 (±0.02 eV)

isomer,relative enthalpy (eV)
C[C@@H](NO)O/C(=N/O)c1ccn[nH]1,0.311
O/N=C/O[C@@H](Cc1ncc[nH]1)NO,0.000

C9H9NO (±0.009 eV)

isomer,relative enthalpy (eV)
C#CC[C@@H]1C(=O)N[C@H]1C#CC,0.003
C#CC[C@@H]1C(=O)N[C@@H]1C#CC,0.000